**Bonds broken and formed, calculated (isolated molecules, 298.15 K, bond dissociation enthalpies in kcal/mol, ±0.6 kcal/mol)**

C=CC(SC=CC(C)=O)c1cccs1 + [H][H] -> CC(=O)C=CS + C=CCc1cccs1
Broken: S-C in C=CC(SC=CC(C)=O)c1cccs1 43.7, H-H in [H][H] 104.1
Formed: S-H in CC(=O)C=CS 81.1, C-H in C=CCc1cccs1 77.8
ΔH = 147.8 - 158.9 = -11.1 kcal/mol